# Enthalpies of isomers (computed, isolated molecules, 298.15 K, from a machine-learned potential, ±0.3 kcal/mol)

## C13H20N4O2

isomer,ΔH relative to the lowest isomer listed (kcal/mol)
NNC[C@@H]1CNC[C@](O)(CC(=O)c2cccnc2)C1,0.0
NNC[C@@H]1CNC[C@@](O)(CC(=O)c2cccnc2)C1,0.7

## C13H13N3OS

isomer,ΔH relative to the lowest isomer listed (kcal/mol)
CO[C@@H]1C[C@@H](/N=C/c2cccc3nccnc23)S1,0.0
CO[C@@H]1C[C@H](/N=C/c2cccc3nccnc23)S1,0.3
CO[C@@H]1C[C@@H](/N=C\c2cccc3nccnc23)S1,5.2
CO[C@@H]1C[C@H](/N=C\c2cccc3nccnc23)S1,6.7

## C8H9NO

isomer,ΔH relative to the lowest isomer listed (kcal/mol)
N#CC[C@@H]1CC=CC(=O)C1,0.0
O=Cc1ccc(C2CC2)[nH]1,12.1